**Heats of reaction (computed, isolated molecules, 298.15 K, ±0.6 kcal/mol)**

| reaction | type | reaction enthalpy (kcal/mol) | Gibbs energy of reaction (kcal/mol) |
| --- | --- | --- | --- |
| O=[N+]([O-])c1ccc(N2CCCO2)cc1 + O[N+](=O)[O-] ⇌ O=[N+]([O-])c1ccc(N2CCCO2)cc1[N+](=O)[O-] + O | nitration of the aromatic ring with nitric acid | -19.5 | -17.9 |
| OB(O)N1CCCO1 + ClCl ⇌ OB(O)N1CC(Cl)CO1 + Cl | chlorination of a saturated carbon | -28.7 | -27.8 |
| SN1CCCO1 + ClCl ⇌ SN1CC(Cl)CO1 + Cl | chlorination of a saturated carbon | -28.5 | -28.0 |